**Effects of one substituent, computed (isolated molecules, 298.15 K, ±0.5 kcal/mol)**

Bond dissociation enthalpy:

{"substituent": "hydroxymethyl", "molecule": "C=CCc1nccc(CO)n1", "product": "C=CCc1nc[c]c(CO)n1 + [H]", "bond_dissociation_enthalpy_kcal_per_mol": 114.7}
{"substituent": "4-cyanophenyl", "molecule": "C=CCc1nccc(-c2ccc(C#N)cc2)n1", "product": "C=CCc1nc[c]c(-c2ccc(C#N)cc2)n1 + [H]", "bond_dissociation_enthalpy_kcal_per_mol": 113.2}
{"substituent": "4-pyridyl", "molecule": "C=CCc1nccc(-c2ccncc2)n1", "product": "C=CCc1nc[c]c(-c2ccncc2)n1 + [H]", "bond_dissociation_enthalpy_kcal_per_mol": 113.4}
{"substituent": "bromo", "molecule": "C=CCc1nccc(Br)n1", "product": "C=CCc1nc[c]c(Br)n1 + [H]", "bond_dissociation_enthalpy_kcal_per_mol": 115.8}
{"substituent": "H", "molecule": "C=CCc1ncccn1", "product": "C=CCc1nc[c]cn1 + [H]", "bond_dissociation_enthalpy_kcal_per_mol": 114.6}
{"substituent": "4-methylphenyl", "molecule": "C=CCc1nccc(-c2ccc(C)cc2)n1", "product": "C=CCc1nc[c]c(-c2ccc(C)cc2)n1 + [H]", "bond_dissociation_enthalpy_kcal_per_mol": 113.1}

Proton affinity:

{"substituent": "methoxycarbonyl", "molecule": "COC(=O)c1ncccn1", "product": "COC(=O)c1nccc[nH+]1", "proton_affinity_kcal_per_mol": 218.3}
{"substituent": "tert-butyl", "molecule": "CC(C)(C)c1ncccn1", "product": "CC(C)(C)c1nccc[nH+]1", "proton_affinity_kcal_per_mol": 222.2}
{"substituent": "amino", "molecule": "Nc1ncccn1", "product": "Nc1nccc[nH+]1", "proton_affinity_kcal_per_mol": 218.9}
{"substituent": "carbamoyl", "molecule": "NC(=O)c1ncccn1", "product": "NC(=O)c1nccc[nH+]1", "proton_affinity_kcal_per_mol": 219.9}
{"substituent": "carboxy", "molecule": "O=C(O)c1ncccn1", "product": "O=C(O)c1nccc[nH+]1", "proton_affinity_kcal_per_mol": 212.1}
{"substituent": "trifluoromethyl", "molecule": "FC(F)(F)c1ncccn1", "product": "FC(F)(F)c1nccc[nH+]1", "proton_affinity_kcal_per_mol": 203.5}
{"substituent": "ethyl", "molecule": "CCc1ncccn1", "product": "CCc1nccc[nH+]1", "proton_affinity_kcal_per_mol": 218.9}
{"substituent": "acetyl", "molecule": "CC(=O)c1ncccn1", "product": "CC(=O)c1nccc[nH+]1", "proton_affinity_kcal_per_mol": 218.4}
{"substituent": "hydroxymethyl", "molecule": "OCc1ncccn1", "product": "OCc1nccc[nH+]1", "proton_affinity_kcal_per_mol": 220.0}
{"substituent": "mercapto", "molecule": "Sc1ncccn1", "product": "Sc1nccc[nH+]1", "proton_affinity_kcal_per_mol": 213.1}
{"substituent": "methyl", "molecule": "Cc1ncccn1", "product": "Cc1nccc[nH+]1", "proton_affinity_kcal_per_mol": 217.4}
{"substituent": "dimethylamino", "molecule": "CN(C)c1ncccn1", "product": "CN(C)c1nccc[nH+]1", "proton_affinity_kcal_per_mol": 226.4}
{"substituent": "benzyl", "molecule": "c1ccc(Cc2ncccn2)cc1", "product": "c1ccc(Cc2nccc[nH+]2)cc1", "proton_affinity_kcal_per_mol": 223.9}
{"substituent": "isopropyl", "molecule": "CC(C)c1ncccn1", "product": "CC(C)c1nccc[nH+]1", "proton_affinity_kcal_per_mol": 219.5}
{"substituent": "acetoxy", "molecule": "CC(=O)Oc1ncccn1", "product": "CC(=O)Oc1nccc[nH+]1", "proton_affinity_kcal_per_mol": 217.8}
{"substituent": "bromo", "molecule": "Brc1ncccn1", "product": "Brc1nccc[nH+]1", "proton_affinity_kcal_per_mol": 208.7}
{"substituent": "H", "molecule": "c1cncnc1", "product": "c1cnc[nH+]c1", "proton_affinity_kcal_per_mol": 211.9}
{"substituent": "fluoro", "molecule": "Fc1ncccn1", "product": "Fc1nccc[nH+]1", "proton_affinity_kcal_per_mol": 202.9}
{"substituent": "methylthio", "molecule": "CSc1ncccn1", "product": "CSc1nccc[nH+]1", "proton_affinity_kcal_per_mol": 218.4}
{"substituent": "phenyl", "molecule": "c1ccc(-c2ncccn2)cc1", "product": "c1ccc(-c2nccc[nH+]2)cc1", "proton_affinity_kcal_per_mol": 220.1}
{"substituent": "hydroxy", "molecule": "Oc1ncccn1", "product": "Oc1nccc[nH+]1", "proton_affinity_kcal_per_mol": 214.5}
{"substituent": "methylsulfonyl", "molecule": "CS(=O)(=O)c1ncccn1", "product": "CS(=O)(=O)c1nccc[nH+]1", "proton_affinity_kcal_per_mol": 209.8}
{"substituent": "vinyl", "molecule": "C=Cc1ncccn1", "product": "C=Cc1nccc[nH+]1", "proton_affinity_kcal_per_mol": 218.1}
{"substituent": "formyl", "molecule": "O=Cc1ncccn1", "product": "O=Cc1nccc[nH+]1", "proton_affinity_kcal_per_mol": 212.5}
{"substituent": "ethynyl", "molecule": "C#Cc1ncccn1", "product": "C#Cc1nccc[nH+]1", "proton_affinity_kcal_per_mol": 213.8}
{"substituent": "chloro", "molecule": "Clc1ncccn1", "product": "Clc1nccc[nH+]1", "proton_affinity_kcal_per_mol": 207.6}
{"substituent": "methoxy", "molecule": "COc1ncccn1", "product": "COc1nccc[nH+]1", "proton_affinity_kcal_per_mol": 219.7}
{"substituent": "cyano", "molecule": "N#Cc1ncccn1", "product": "N#Cc1nccc[nH+]1", "proton_affinity_kcal_per_mol": 198.7}
{"substituent": "aminomethyl", "molecule": "NCc1ncccn1", "product": "NCc1nccc[nH+]1", "proton_affinity_kcal_per_mol": 226.4}
{"substituent": "nitro", "molecule": "O=[N+]([O-])c1ncccn1", "product": "O=[N+]([O-])c1nccc[nH+]1", "proton_affinity_kcal_per_mol": 200.5}